Distorted molecules: calculated positions (Å) and forces (kcal/mol/Å, ±0.2); atoms in the order of the SMILES, hydrogens last

C#CC[C@@H](N)c1ccc([N+](=O)[O-])cc1

Energy above the relaxed shape: 11.0 kcal/mol

atom x y z Fx Fy Fz
C1 1.262 3.416 -3.084 -0.2 -0.2 0.2
C2 0.705 2.737 -2.258 0.3 0.4 0.1
C3 0.082 1.881 -1.252 0.0 -0.4 -0.4
C4 0.863 0.572 -1.057 -0.7 0.1 -0.6
N5 2.203 0.900 -0.590 0.5 -0.2 0.0
C6 0.145 -0.294 -0.050 -7.8 -8.1 -11.8
C7 0.353 -0.122 1.319 -1.7 -1.9 16.8
C8 -0.349 -0.885 2.241 -14.4 -13.6 -42.1
C9 -1.277 -1.836 1.664 46.6 42.5 201.1
N10 -2.004 -2.634 2.741 -4.1 -3.7 -24.7
O11 -1.788 -2.442 3.929 4.1 4.7 -13.5
O12 -2.797 -3.454 2.302 -3.4 -3.7 4.7
C13 -1.489 -2.017 0.421 -29.5 -27.4 -114.4
C14 -0.776 -1.246 -0.486 14.1 14.8 -12.4
H15 1.734 4.030 -3.810 0.0 -0.1 -0.2
H16 -0.942 1.649 -1.547 0.3 -0.1 0.0
H17 0.043 2.405 -0.297 0.0 0.4 0.4
H18 0.861 0.042 -2.018 -0.1 0.2 0.1
H19 2.772 0.065 -0.538 0.0 0.1 -0.1
H20 2.647 1.528 -1.249 -0.2 -0.2 0.2
H21 1.074 0.609 1.652 0.7 0.7 -0.2
H22 -0.203 -0.770 3.303 -4.4 -4.5 -1.0
H23 -2.202 -2.761 0.102 -0.5 -0.4 -2.6
H24 -0.935 -1.389 -1.547 0.5 0.4 0.5

O=NCCc1ccc(Cl)cc1

Energy above the relaxed shape: 132.2 kcal/mol

atom x y z Fx Fy Fz
O1 -2.362 0.553 -3.289 143.9 28.6 -32.1
N2 -1.015 0.804 -3.481 -140.0 -46.0 73.6
C3 -0.333 0.582 -2.066 -76.2 -103.3 -77.4
C4 -1.185 0.021 -0.942 112.1 271.1 75.4
C5 -0.205 0.074 0.217 -24.0 -141.4 -51.6
C6 -0.022 1.068 1.131 -81.6 -4.2 -122.6
C7 0.706 0.725 2.165 -40.1 208.5 72.8
C8 1.336 -0.315 2.374 104.6 -224.0 5.3
Cl9 2.480 -0.507 3.671 -5.7 3.4 3.6
C10 1.201 -1.466 1.482 32.1 -8.0 11.7
C11 0.395 -1.313 0.327 49.6 257.6 216.8
H12 0.504 -0.038 -2.264 16.6 -25.7 -9.5
H13 0.080 1.437 -2.006 60.8 150.1 32.4
H14 -1.918 0.783 -0.730 -19.3 -4.0 -3.6
H15 -1.509 -0.721 -1.351 -91.4 -211.9 -68.8
H16 -0.569 2.013 0.912 16.3 -15.7 19.2
H17 0.728 1.573 2.819 17.7 0.7 25.4
H18 1.870 -2.437 1.753 -45.1 54.7 -19.5
H19 0.378 -2.094 -0.129 -30.3 -190.5 -151.3